## Conformers, calculated (gas phase, atoms numbered as in the SMILES, hydrogens last, from a machine-learned potential, ±0.1 kcal/mol)

### CC(=O)Nc1cc(Br)no1

{"conformer": "1", "shape": "C1-C2-N4-C5 -179°; C2-N4-C5-C6 0°", "delta_e_kcal_per_mol": 0.00}
{"conformer": "2", "shape": "C1-C2-N4-C5 0°; C2-N4-C5-C6 0°", "delta_e_kcal_per_mol": 2.73}
{"conformer": "3", "shape": "C1-C2-N4-C5 -1°; C2-N4-C5-C6 -179°", "delta_e_kcal_per_mol": 3.55}

15
CC(=O)Nc1cc(Br)no1 conformer 1, 0.00 kcal/mol
C 2.7651 0.1115 -0.6119
C 1.4473 -0.1894 0.0499
O 1.3465 -0.8204 1.0771
N 0.3425 0.3290 -0.5958
C -0.9449 0.1783 -0.1376
C -1.5079 -0.4334 0.9351
C -2.8843 -0.1641 0.7241
Br -4.2890 -0.7097 1.8117
N -3.1400 0.5314 -0.3498
O -1.8700 0.7578 -0.9161
H 2.6576 0.4947 -1.6239
H 3.3577 -0.7985 -0.6264
H 3.2929 0.8474 -0.0082
H 0.4565 0.8416 -1.4528
H -1.0300 -0.9761 1.7246

15
CC(=O)Nc1cc(Br)no1 conformer 2, 2.73 kcal/mol
C -2.0538 0.0156 -0.3703
C -1.5345 -1.1110 0.4723
O -2.2349 -1.9851 0.9279
N -0.1718 -1.1393 0.7369
C 0.8247 -0.2867 0.3389
C 0.9197 0.8507 -0.4051
C 2.3092 1.1250 -0.3486
Br 3.1735 2.5571 -1.1571
N 2.9987 0.2648 0.3456
O 2.0320 -0.6554 0.7939
H -1.5877 0.0021 -1.3547
H -3.1254 -0.1100 -0.4711
H -1.8376 0.9748 0.0979
H 0.1209 -1.9191 1.3065
H 0.1670 1.4165 -0.9132

15
CC(=O)Nc1cc(Br)no1 conformer 3, 3.55 kcal/mol
C -0.3349 -2.1570 0.8317
C -1.1481 -0.9776 1.2727
O -2.0335 -1.0455 2.0944
N -0.8809 0.2717 0.7107
C 0.0446 0.6803 -0.2140
C 0.2806 1.9193 -0.7288
C 1.3511 1.6715 -1.6179
Br 2.2104 2.9250 -2.6862
N 1.7381 0.4261 -1.6551
O 0.8808 -0.2222 -0.7350
H -0.4413 -2.3194 -0.2384
H -0.6931 -3.0201 1.3806
H 0.7220 -1.9945 1.0299
H -1.4822 0.9942 1.0736
H -0.2135 2.8481 -0.5184

### CC(=O)Nc1cc(C(C)=O)on1

{"conformer": "1", "shape": "C1-C2-N4-C5 -179°; C2-N4-C5-C6 -2°; C6-C7-C8-C9 -179°", "delta_e_kcal_per_mol": 0.00}
{"conformer": "2", "shape": "C1-C2-N4-C5 -180°; C2-N4-C5-C6 0°; C6-C7-C8-C9 0°", "delta_e_kcal_per_mol": 1.27}
{"conformer": "3", "shape": "C1-C2-N4-C5 -1°; C2-N4-C5-C6 -179°; C6-C7-C8-C9 -179°", "delta_e_kcal_per_mol": 2.82}
{"conformer": "4", "shape": "C1-C2-N4-C5 1°; C2-N4-C5-C6 -1°; C6-C7-C8-C9 180°", "delta_e_kcal_per_mol": 3.35}
{"conformer": "5", "shape": "C1-C2-N4-C5 0°; C2-N4-C5-C6 180°; C6-C7-C8-C9 0°", "delta_e_kcal_per_mol": 5.22}

### CC(=O)Nc1cc(C2CCC2)on1

{"conformer": "1", "shape": "C1-C2-N4-C5 -179°; C2-N4-C5-C6 0°; C6-C7-C8-C9 128°", "delta_e_kcal_per_mol": 0.00}
{"conformer": "2", "shape": "C1-C2-N4-C5 -177°; C2-N4-C5-C6 1°; C6-C7-C8-C9 -103°", "delta_e_kcal_per_mol": 0.38}
{"conformer": "3", "shape": "C1-C2-N4-C5 179°; C2-N4-C5-C6 0°; C6-C7-C8-C9 -52°", "delta_e_kcal_per_mol": 0.69}
{"conformer": "4", "shape": "C1-C2-N4-C5 176°; C2-N4-C5-C6 1°; C6-C7-C8-C9 -127°", "delta_e_kcal_per_mol": 1.11}
{"conformer": "5", "shape": "C1-C2-N4-C5 0°; C2-N4-C5-C6 0°; C6-C7-C8-C9 128°", "delta_e_kcal_per_mol": 3.57}

### CC(=O)Nc1cc(CCl)no1

{"conformer": "1", "shape": "C1-C2-N4-C5 177°; C2-N4-C5-C6 2°; C6-C7-C8-Cl9 61°", "delta_e_kcal_per_mol": 0.00}
{"conformer": "2", "shape": "C1-C2-N4-C5 1°; C2-N4-C5-C6 0°; C6-C7-C8-Cl9 -57°", "delta_e_kcal_per_mol": 2.47}
{"conformer": "3", "shape": "C1-C2-N4-C5 0°; C2-N4-C5-C6 -179°; C6-C7-C8-Cl9 -57°", "delta_e_kcal_per_mol": 3.34}

18
CC(=O)Nc1cc(CCl)no1 conformer 1, 0.00 kcal/mol
C 1.2686 1.1932 -3.1539
C 0.6865 0.3757 -2.0318
O 0.2656 -0.7496 -2.1751
N 0.6414 1.0212 -0.8132
C 0.0972 0.4688 0.3237
C -0.4601 -0.7284 0.6308
C -0.7913 -0.5635 2.0033
C -1.4590 -1.5246 2.9181
Cl -0.4982 -3.0211 3.0846
N -0.4625 0.6133 2.4702
O 0.1121 1.2897 1.3846
H 0.4495 1.5961 -3.7478
H 1.8860 2.0170 -2.8031
H 1.8559 0.5378 -3.7893
H 0.9963 1.9576 -0.7306
H -0.5927 -1.5777 -0.0088
H -1.5647 -1.0844 3.9036
H -2.4305 -1.8211 2.5348

18
CC(=O)Nc1cc(CCl)no1 conformer 2, 2.47 kcal/mol
C 1.5004 -1.0491 -1.8676
C 1.1876 -2.1804 -0.9340
O 1.5940 -3.3092 -1.0913
N 0.3893 -1.9039 0.1657
C -0.2011 -0.7300 0.5609
C -0.2625 0.5526 0.1100
C -1.0774 1.1879 1.0846
C -1.5319 2.6017 1.1281
Cl -0.1393 3.7189 1.0902
N -1.4677 0.3748 2.0293
O -0.9092 -0.8658 1.6932
H 0.5848 -0.6440 -2.2963
H 2.0143 -0.2475 -1.3390
H 2.1353 -1.4351 -2.6566
H 0.2161 -2.7023 0.7576
H 0.1990 1.0038 -0.7446
H -2.1470 2.8437 0.2669
H -2.0849 2.7839 2.0429

18
CC(=O)Nc1cc(CCl)no1 conformer 3, 3.34 kcal/mol
C -1.7045 1.7781 -1.7502
C -0.5640 1.0814 -2.4299
O -0.3188 1.1981 -3.6098
N 0.2650 0.2549 -1.6732
C 0.2590 -0.0781 -0.3417
C 1.0992 -0.8801 0.3673
C 0.5588 -0.8221 1.6756
C 1.0484 -1.4772 2.9160
Cl 1.1406 -3.2477 2.7056
N -0.5022 -0.0611 1.7512
O -0.6967 0.4266 0.4448
H -2.3792 1.0588 -1.2923
H -1.3403 2.4281 -0.9576
H -2.2251 2.3586 -2.5030
H 0.9970 -0.1649 -2.2235
H 1.9452 -1.4407 0.0160
H 2.0493 -1.1416 3.1695
H 0.3685 -1.2708 3.7352

### CC(=O)Nc1cc(Cc2ccccc2)on1

{"conformer": "1", "shape": "C1-C2-N4-C5 179°; C2-N4-C5-C6 1°; C6-C7-C8-C9 -99°; C7-C8-C9-C10 -69°", "delta_e_kcal_per_mol": 0.00}
{"conformer": "2", "shape": "C1-C2-N4-C5 -179°; C2-N4-C5-C6 1°; C6-C7-C8-C9 -104°; C7-C8-C9-C10 -89°", "delta_e_kcal_per_mol": 0.02}
{"conformer": "3", "shape": "C1-C2-N4-C5 176°; C2-N4-C5-C6 1°; C6-C7-C8-C9 109°; C7-C8-C9-C10 108°", "delta_e_kcal_per_mol": 0.05}
{"conformer": "4", "shape": "C1-C2-N4-C5 -178°; C2-N4-C5-C6 -1°; C6-C7-C8-C9 -106°; C7-C8-C9-C10 73°", "delta_e_kcal_per_mol": 0.07}
{"conformer": "5", "shape": "C1-C2-N4-C5 -178°; C2-N4-C5-C6 1°; C6-C7-C8-C9 57°; C7-C8-C9-C10 -101°", "delta_e_kcal_per_mol": 0.50}

### CC(=O)Nc1cc(OC(C)=O)no1

{"conformer": "1", "shape": "C1-C2-N4-C5 -180°; C2-N4-C5-C6 0°; C6-C7-O8-C9 -4°; C7-O8-C9-C10 180°", "delta_e_kcal_per_mol": 0.00}
{"conformer": "2", "shape": "C1-C2-N4-C5 0°; C2-N4-C5-C6 0°; C6-C7-O8-C9 1°; C7-O8-C9-C10 179°", "delta_e_kcal_per_mol": 1.63}
{"conformer": "3", "shape": "C1-C2-N4-C5 0°; C2-N4-C5-C6 -176°; C6-C7-O8-C9 17°; C7-O8-C9-C10 -179°", "delta_e_kcal_per_mol": 2.56}
{"conformer": "4", "shape": "C1-C2-N4-C5 179°; C2-N4-C5-C6 -1°; C6-C7-O8-C9 130°; C7-O8-C9-C10 -14°", "delta_e_kcal_per_mol": 2.96}